Conformers (computed, gas phase, atoms numbered as in the SMILES, hydrogens last, machine-learned potential, ±0.004 eV)

O=C1N[C@@H](CCO)[C@H]1[SiH3]

conformer,shape,relative energy (eV)
1,N3-C4-C5-C6 -75°; C4-C5-C6-O7 60°; C5-C6-O7-H16 178°,0.000
2,N3-C4-C5-C6 -73°; C4-C5-C6-O7 60°; C5-C6-O7-H16 70°,0.020
3,N3-C4-C5-C6 -66°; C4-C5-C6-O7 -59°; C5-C6-O7-H16 -177°,0.042
4,N3-C4-C5-C6 -178°; C4-C5-C6-O7 64°; C5-C6-O7-H16 -178°,0.064
5,N3-C4-C5-C6 -69°; C4-C5-C6-O7 -177°; C5-C6-O7-H16 -64°,0.095

C[C@@]1(C(=O)O[C@@H](/C=N/O)OC(F)(F)F)SCC[C@H](CCO)S1

conformer,shape,relative energy (eV)
1,C1-C2-C3-O4 3°; C2-C3-O5-C6 180°; C3-O5-C6-C7 131°; O5-C6-C7-N8 -119°; C7-N8-O9-H28 -180°,0.000
2,C1-C2-C3-O4 -117°; C2-C3-O5-C6 179°; C3-O5-C6-C7 129°; O5-C6-C7-N8 -119°; C7-N8-O9-H28 179°; C1 on C2 axial; C3 on C2 equatorial; C19 on C18 equatorial,0.016
3,C1-C2-C3-O4 -150°; C2-C3-O5-C6 175°; C3-O5-C6-C7 133°; O5-C6-C7-N8 -119°; C7-N8-O9-H28 -180°,0.017
4,C1-C2-C3-O4 -2°; C2-C3-O5-C6 178°; C3-O5-C6-C7 135°; O5-C6-C7-N8 -120°; C7-N8-O9-H28 180°; C1 on C2 axial; C3 on C2 equatorial; C19 on C18 equatorial,0.029
5,C1-C2-C3-O4 0°; C2-C3-O5-C6 177°; C3-O5-C6-C7 160°; O5-C6-C7-N8 -122°; C7-N8-O9-H28 179°; C1 on C2 axial; C3 on C2 equatorial; C19 on C18 equatorial,0.071

COC(=O)CC(=O)c1cccs1

conformer,shape,relative energy (eV)
1,C1-O2-C3-O4 -1°; O2-C3-C5-C6 -54°; C3-C5-C6-O7 119°; C5-C6-C8-C9 -2°,0.000
2,C1-O2-C3-O4 -5°; O2-C3-C5-C6 -81°; C3-C5-C6-O7 -2°; C5-C6-C8-C9 0°,0.027
3,C1-O2-C3-O4 0°; O2-C3-C5-C6 -171°; C3-C5-C6-O7 102°; C5-C6-C8-C9 2°,0.052
4,C1-O2-C3-O4 1°; O2-C3-C5-C6 54°; C3-C5-C6-O7 85°; C5-C6-C8-C9 3°,0.066

NC(=O)c1ccc(OCc2ccccc2)cc1N(N)B(O)O

conformer,shape,relative energy (eV)
1,H23-N1-C2-O3 -11°; N1-C2-C4-C5 46°; C6-C7-O8-C9 -2°; C7-O8-C9-C10 -175°; O8-C9-C10-C11 65°,0.000
2,H23-N1-C2-O3 -159°; N1-C2-C4-C5 44°; C6-C7-O8-C9 176°; C7-O8-C9-C10 76°; O8-C9-C10-C11 28°,0.127
3,H23-N1-C2-O3 11°; N1-C2-C4-C5 -44°; C6-C7-O8-C9 0°; C7-O8-C9-C10 180°; O8-C9-C10-C11 92°,0.176
4,H23-N1-C2-O3 -10°; N1-C2-C4-C5 38°; C6-C7-O8-C9 -2°; C7-O8-C9-C10 73°; O8-C9-C10-C11 22°,0.192
5,H23-N1-C2-O3 -10°; N1-C2-C4-C5 39°; C6-C7-O8-C9 -1°; C7-O8-C9-C10 73°; O8-C9-C10-C11 29°,0.193